Computed vibrations (isolated molecules, harmonic):

C=C[C@@H]1CCO[C@H](B(O)O)N1, C6H12BNO3:

Frequencies (harmonic, cm-1): 60, 77, 124, 132, 171, 238, 276, 310, 357, 410, 435, 485, 501, 538, 602, 617, 642, 668, 699, 816, 841, 900, 908, 948, 962, 986, 1017, 1029, 1049, 1065, 1073, 1108, 1146, 1161, 1188, 1234, 1255, 1289, 1319, 1321, 1341, 1380, 1401, 1406, 1441, 1460, 1481, 1486, 1503, 1510, 1694, 2948, 2984, 2996, 3037, 3090, 3111, 3152, 3162, 3244, 3483, 3834, 3839
Zero-point energy: 121.4 kcal/mol
Entropy at 298.15 K (vibrations below 60 cm^-1 counted as 60): 425.4 J/(mol K)
Rotational constants (GHz): 2.010, 0.677, 0.536

NC(=O)COCC1CCC1, C7H13NO2:

Frequencies (harmonic, cm-1): 29, 43, 80, 104, 126, 164, 233, 280, 287, 384, 431, 529, 541, 563, 642, 681, 774, 798, 896, 909, 923, 940, 975, 990, 1033, 1042, 1095, 1116, 1140, 1166, 1194, 1208, 1238, 1259, 1260, 1262, 1275, 1284, 1306, 1356, 1375, 1408, 1452, 1484, 1491, 1497, 1516, 1525, 1611, 1774, 2974, 3013, 3014, 3054, 3057, 3058, 3070, 3070, 3118, 3123, 3136, 3606, 3750
Zero-point energy: 125.4 kcal/mol
Entropy at 298.15 K (vibrations below 60 cm^-1 counted as 60): 434.4 J/(mol K)
Rotational constants (GHz): 4.259, 0.500, 0.463